Calculated reaction enthalpies from bond strengths (gas phase, 298.15 K, bond dissociation enthalpies in kcal/mol, from a machine-learned potential, ±0.6 kcal/mol)

NCc1cccc(NCC(F)(F)F)c1 + CCl (chloromethane) -> CC(F)(F)F + NCc1cccc(NCCl)c1: ΔH -7.9 kcal/mol
  broken: C-C in NCc1cccc(NCC(F)(F)F)c1 90.0, C-Cl in CCl (chloromethane) 83.6
  formed: C-C in CC(F)(F)F 102.9, C-Cl in NCc1cccc(NCCl)c1 78.6

C=CCCC(C(=O)O)c1ccc(C(F)(F)F)cc1 + Br (hydrogen bromide) -> FC(F)(F)c1ccc(Br)cc1 + C=CCCCC(=O)O: ΔH 7.6 kcal/mol
  broken: C-C in C=CCCC(C(=O)O)c1ccc(C(F)(F)F)cc1 96.6, Br-H in Br (hydrogen bromide) 87.2
  formed: C-Br in FC(F)(F)c1ccc(Br)cc1 81.8, C-H in C=CCCCC(=O)O 94.4

O=CCOC(=O)C(O)Cc1ccccc1 + C (methane) -> Cc1ccccc1 (toluene) + CC(O)C(=O)OCC=O: ΔH 3.4 kcal/mol
  broken: C-C in O=CCOC(=O)C(O)Cc1ccccc1 104.9, C-H in C (methane) 104.7
  formed: C-C in Cc1ccccc1 (toluene) 103.0, C-H in CC(O)C(=O)OCC=O 103.2

CC(=O)c1ncccc1CO + CCl (chloromethane) -> C (methane) + CC(=O)c1ncccc1C(O)Cl: ΔH -8.1 kcal/mol
  broken: H-C in CC(=O)c1ncccc1CO 77.8, C-Cl in CCl (chloromethane) 83.6
  formed: H-C in C (methane) 104.7, C-Cl in CC(=O)c1ncccc1C(O)Cl 64.8